Bond lengths and angles, calculated (isolated molecules, atoms numbered as in the SMILES, hydrogens last)

**C#CCOC(=O)[C@H](N)SC**

bond: length (Å)
- C1#C2: 1.203
- C2-C3: 1.455
- C3-O4: 1.438
- O4-C5: 1.337
- C5=O6: 1.206
- C5-C7: 1.508
- C7-N8: 1.434
- C7-S9: 1.841
- S9-C10: 1.801

angle: value (degrees)
- C1-C2-C3: 178.3
- C2-C3-O4: 108.1
- C3-O4-C5: 113.8
- O4-C5-O6: 124.2
- O4-C5-C7: 111.9
- O6-C5-C7: 123.8
- C5-C7-N8: 108.8
- C5-C7-S9: 107.1
- N8-C7-S9: 117.2
- C7-S9-C10: 100.6

**C#CC[C@H](CO)C(N)=O**

bond: length (Å)
- C1#C2: 1.206
- C2-C3: 1.461
- C3-C4: 1.541
- C4-C5: 1.525
- C5-O6: 1.410
- C4-C7: 1.524
- C7-N8: 1.354
- C7=O9: 1.223

angle: value (degrees)
- C1-C2-C3: 178.1
- C2-C3-C4: 113.6
- C3-C4-C5: 110.4
- C3-C4-C7: 111.5
- C5-C4-C7: 109.6
- C4-C5-O6: 112.3
- C4-C7-N8: 116.0
- C4-C7-O9: 122.0
- N8-C7-O9: 122.1